**Bond strengths (calculated, isolated molecules, 298.15 K, some bonds left out, machine-learned potential, ±0.5 kcal/mol)**

ONCC1CCCC1:

| bond | radicals formed | bond dissociation enthalpy (kcal/mol) |
| --- | --- | --- |
| C-H | ONCC1[CH]CCC1 + hydrogen atom ([H]) | 96.3 |
| C-H | ONCC1C[CH]CC1 + hydrogen atom ([H]) | 96.1 |
| C-H | ONC[C]1CCCC1 + hydrogen atom ([H]) | 95.2 |
| C-H | ON[CH]C1CCCC1 + hydrogen atom ([H]) | 94.9 |
| C-C | [CH2]NO + [CH]1CCCC1 | 81.4 |
| N-H | O[N]CC1CCCC1 + hydrogen atom ([H]) | 80.6 |
| O-H | [O]NCC1CCCC1 + hydrogen atom ([H]) | 74.8 |
| C-N | [NH]O + [CH2]C1CCCC1 | 69.8 |
| N-O | hydroxyl radical ([OH]) + [NH]CC1CCCC1 | 62.8 |

O=C(O)C(C(=O)O)C(F)(F)F:

| bond | radicals formed | bond dissociation enthalpy (kcal/mol) |
| --- | --- | --- |
| C-F | O=C(O)C([C](F)F)C(=O)O + fluorine atom ([F]) | 125.5 |
| O-H | [O]C(=O)C(C(=O)O)C(F)(F)F + hydrogen atom ([H]) | 111.7 |
| C-O | O=[C]C(C(=O)O)C(F)(F)F + hydroxyl radical ([OH]) | 108.6 |
| C-H | O=C(O)[C](C(=O)O)C(F)(F)F + hydrogen atom ([H]) | 99.2 |
| C-C | O=[C]O + O=C(O)[CH]C(F)(F)F | 83.7 |
| C-C | O=C(O)[CH]C(=O)O + F[C](F)F | 83.6 |

OC1C=CC2=CC=CC21:

| bond | radicals formed | bond dissociation enthalpy (kcal/mol) |
| --- | --- | --- |
| C-H | OC1C=CC2=CC=[C]C21 + hydrogen atom ([H]) | 115.8 |
| C-H | OC1C=CC2=[C]C=CC21 + hydrogen atom ([H]) | 115.4 |
| C-H | OC1C=CC2=C[C]=CC21 + hydrogen atom ([H]) | 114.7 |
| C-H | OC1[C]=CC2=CC=CC21 + hydrogen atom ([H]) | 114.6 |
| C-H | OC1C=[C]C2=CC=CC21 + hydrogen atom ([H]) | 114.0 |
| O-H | [O]C1C=CC2=CC=CC21 + hydrogen atom ([H]) | 105.5 |
| C-H | O[C]1C=CC2=CC=CC12 + hydrogen atom ([H]) | 77.5 |
| C-O | hydroxyl radical ([OH]) + [CH]1C=CC2=CC=CC12 | 76.2 |
| C-H | OC1C=CC2=CC=C[C]21 + hydrogen atom ([H]) | 75.0 |

COC(=O)CC(C)C=[N+]=[N-]:

| bond | radicals formed | bond dissociation enthalpy (kcal/mol) |
| --- | --- | --- |
| C-H | [CH2]C(C=[N+]=[N-])CC(=O)OC + hydrogen atom ([H]) | 101.8 |
| C-O | methoxy radical (C[O]) + CC(C=[N+]=[N-])C[C]=O | 100.4 |
| C-H | [CH2]OC(=O)CC(C)C=[N+]=[N-] + hydrogen atom ([H]) | 99.1 |
| C-H | COC(=O)CC(C)[C]=[N+]=[N-] + hydrogen atom ([H]) | 95.7 |
| C-H | COC(=O)[CH]C(C)C=[N+]=[N-] + hydrogen atom ([H]) | 95.0 |
| C-C | CO[C]=O + [CH2]C(C)C=[N+]=[N-] | 94.6 |
| C-O | methyl radical ([CH3]) + CC(C=[N+]=[N-])CC([O])=O | 88.0 |
| C-C | C[CH]CC(=O)OC + [CH]=[N+]=[N-] | 85.1 |
| C-H | COC(=O)C[C](C)C=[N+]=[N-] + hydrogen atom ([H]) | 73.3 |
| C-C | COC(=O)C[CH]C=[N+]=[N-] + methyl radical ([CH3]) | 61.7 |
| C-C | [CH2]C(=O)OC + C[CH]C=[N+]=[N-] | 59.3 |

C#CCC=NCS:

| bond | radicals formed | bond dissociation enthalpy (kcal/mol) |
| --- | --- | --- |
| C-H | [C]#CCC=NCS + hydrogen atom ([H]) | 133.5 |
| C-C | [C]#C + [CH2]C=NCS | 112.5 |
| C-H | C#CC[C]=NCS + hydrogen atom ([H]) | 99.1 |
| S-H | C#CCC=NC[S] + hydrogen atom ([H]) | 87.5 |
| C-H | C#CCC=N[CH]S + hydrogen atom ([H]) | 82.4 |
| C-H | C#C[CH]C=NCS + hydrogen atom ([H]) | 80.6 |
| C-C | C#C[CH2] + [CH]=NCS | 79.0 |
| C-N | C#CCC=[N] + [CH2]S | 69.1 |
| C-S | C#CCC=N[CH2] + sulfanyl radical ([SH]) | 62.7 |

c1cc2sccc2nn1:

| bond | radicals formed | bond dissociation enthalpy (kcal/mol) |
| --- | --- | --- |
| C-H | [c]1csc2ccnnc12 + hydrogen atom ([H]) | 117.6 |
| C-H | [c]1cc2nnccc2s1 + hydrogen atom ([H]) | 117.2 |
| C-H | [c]1cnnc2ccsc12 + hydrogen atom ([H]) | 111.5 |
| C-H | [c]1cc2sccc2nn1 + hydrogen atom ([H]) | 109.9 |

CC(C)c1cc(N(C)C)no1:

| bond | radicals formed | bond dissociation enthalpy (kcal/mol) |
| --- | --- | --- |
| C-H | CC(C)c1[c]c(N(C)C)no1 + hydrogen atom ([H]) | 120.0 |
| C-C | isopropyl radical (C[CH]C) + CN(C)c1c[c]on1 | 109.4 |
| C-N | CC(C)c1c[c]no1 + C[N]C | 102.4 |
| C-H | [CH2]C(C)c1cc(N(C)C)no1 + hydrogen atom ([H]) | 102.3 |
| C-H | [CH2]N(C)c1cc(C(C)C)on1 + hydrogen atom ([H]) | 91.8 |
| C-H | C[C](C)c1cc(N(C)C)no1 + hydrogen atom ([H]) | 85.0 |
| C-C | methyl radical ([CH3]) + C[CH]c1cc(N(C)C)no1 | 76.6 |
| C-N | C[N]c1cc(C(C)C)on1 + methyl radical ([CH3]) | 74.6 |

COC(=O)COCOCS(C)=O:

| bond | radicals formed | bond dissociation enthalpy (kcal/mol) |
| --- | --- | --- |
| C-H | [CH2]S(=O)COCOCC(=O)OC + hydrogen atom ([H]) | 102.0 |
| C-O | methoxy radical (C[O]) + CS(=O)COCOC[C]=O | 99.5 |
| C-H | [CH2]OC(=O)COCOCS(C)=O + hydrogen atom ([H]) | 99.3 |
| C-H | COC(=O)CO[CH]OCS(C)=O + hydrogen atom ([H]) | 97.8 |
| C-H | COC(=O)COCO[CH]S(C)=O + hydrogen atom ([H]) | 96.7 |
| C-H | COC(=O)[CH]OCOCS(C)=O + hydrogen atom ([H]) | 91.8 |
| C-O | COC(=O)C[O] + [CH2]OCS(C)=O | 91.5 |
| C-C | CO[C]=O + [CH2]OCOCS(C)=O | 89.4 |
| C-O | methyl radical ([CH3]) + CS(=O)COCOCC([O])=O | 87.4 |
| C-O | COC(=O)COC[O] + [CH2]S(C)=O | 82.3 |
| C-O | [CH2]C(=O)OC + CS(=O)COC[O] | 77.1 |
| C-S | COC(=O)COCOC[S]=O + methyl radical ([CH3]) | 55.6 |
| C-S | [CH2]OCOCC(=O)OC + C[S]=O | 51.3 |